**Bond lengths and angles (calculated, gas phase, atoms numbered as in the SMILES, hydrogens last)**

**C[Si](C)(CCN[C@H]1N[C@H]2CCS[C@H]2S1)[C@@]12NCN[C@@H]1CO2**

{"bond": "C1-Si2", "length_angstrom": 1.873}
{"bond": "Si2-C3", "length_angstrom": 1.864}
{"bond": "Si2-C4", "length_angstrom": 1.881}
{"bond": "C4-C5", "length_angstrom": 1.525}
{"bond": "C5-N6", "length_angstrom": 1.456}
{"bond": "N6-C7", "length_angstrom": 1.428}
{"bond": "C7-N8", "length_angstrom": 1.455}
{"bond": "N8-C9", "length_angstrom": 1.456}
{"bond": "C9-C10", "length_angstrom": 1.525}
{"bond": "C10-C11", "length_angstrom": 1.518}
{"bond": "C11-S12", "length_angstrom": 1.830}
{"bond": "S12-C13", "length_angstrom": 1.810}
{"bond": "C13-S14", "length_angstrom": 1.820}
{"bond": "Si2-C15", "length_angstrom": 1.904}
{"bond": "C15-N16", "length_angstrom": 1.420}
{"bond": "N16-C17", "length_angstrom": 1.465}
{"bond": "C17-N18", "length_angstrom": 1.459}
{"bond": "N18-C19", "length_angstrom": 1.458}
{"bond": "C19-C20", "length_angstrom": 1.525}
{"bond": "C20-O21", "length_angstrom": 1.441}
{"bond": "S14-C7", "length_angstrom": 1.882}
{"bond": "C19-C15", "length_angstrom": 1.565}
{"bond": "C13-C9", "length_angstrom": 1.539}
{"bond": "O21-C15", "length_angstrom": 1.508}
{"bond": "C1-H22", "length_angstrom": 1.091}
{"bond": "C1-H23", "length_angstrom": 1.092}
{"bond": "C1-H24", "length_angstrom": 1.091}
{"bond": "C3-H25", "length_angstrom": 1.090}
{"bond": "C3-H26", "length_angstrom": 1.090}
{"bond": "C3-H27", "length_angstrom": 1.092}
{"bond": "C4-H28", "length_angstrom": 1.093}
{"bond": "C4-H29", "length_angstrom": 1.093}
{"bond": "C5-H30", "length_angstrom": 1.094}
{"bond": "C5-H31", "length_angstrom": 1.098}
{"bond": "N6-H32", "length_angstrom": 1.015}
{"bond": "C7-H33", "length_angstrom": 1.089}
{"bond": "N8-H34", "length_angstrom": 1.010}
{"bond": "C9-H35", "length_angstrom": 1.092}
{"bond": "C10-H36", "length_angstrom": 1.089}
{"bond": "C10-H37", "length_angstrom": 1.090}
{"bond": "C11-H38", "length_angstrom": 1.089}
{"bond": "C11-H39", "length_angstrom": 1.087}
{"bond": "C13-H40", "length_angstrom": 1.087}
{"bond": "N16-H41", "length_angstrom": 1.014}
{"bond": "C17-H42", "length_angstrom": 1.087}
{"bond": "C17-H43", "length_angstrom": 1.095}
{"bond": "N18-H44", "length_angstrom": 1.013}
{"bond": "C19-H45", "length_angstrom": 1.086}
{"bond": "C20-H46", "length_angstrom": 1.091}
{"bond": "C20-H47", "length_angstrom": 1.091}

{"angle": "C1-Si2-C3", "value_degrees": 110.4}
{"angle": "C1-Si2-C4", "value_degrees": 107.6}
{"angle": "C1-Si2-C15", "value_degrees": 107.1}
{"angle": "C3-Si2-C4", "value_degrees": 110.9}
{"angle": "C3-Si2-C15", "value_degrees": 110.2}
{"angle": "C4-Si2-C15", "value_degrees": 110.5}
{"angle": "Si2-C4-C5", "value_degrees": 113.4}
{"angle": "C4-C5-N6", "value_degrees": 108.5}
{"angle": "C5-N6-C7", "value_degrees": 115.1}
{"angle": "N6-C7-N8", "value_degrees": 111.8}
{"angle": "N6-C7-S14", "value_degrees": 113.8}
{"angle": "N8-C7-S14", "value_degrees": 107.0}
{"angle": "C7-N8-C9", "value_degrees": 112.2}
{"angle": "N8-C9-C10", "value_degrees": 114.3}

**C[C@]1(CO)CC[C@H](CCO)NC1**

{"bond": "C1-C2", "length_angstrom": 1.527}
{"bond": "C2-C3", "length_angstrom": 1.521}
{"bond": "C3-O4", "length_angstrom": 1.422}
{"bond": "C2-C5", "length_angstrom": 1.533}
{"bond": "C5-C6", "length_angstrom": 1.525}
{"bond": "C6-C7", "length_angstrom": 1.526}
{"bond": "C7-C8", "length_angstrom": 1.522}
{"bond": "C8-C9", "length_angstrom": 1.521}
{"bond": "C9-O10", "length_angstrom": 1.413}
{"bond": "C7-N11", "length_angstrom": 1.470}
{"bond": "N11-C12", "length_angstrom": 1.461}
{"bond": "C12-C2", "length_angstrom": 1.536}
{"bond": "C1-H13", "length_angstrom": 1.088}
{"bond": "C1-H14", "length_angstrom": 1.090}
{"bond": "C1-H15", "length_angstrom": 1.091}
{"bond": "C3-H16", "length_angstrom": 1.095}
{"bond": "C3-H17", "length_angstrom": 1.096}
{"bond": "O4-H18", "length_angstrom": 0.957}
{"bond": "C5-H19", "length_angstrom": 1.096}
{"bond": "C5-H20", "length_angstrom": 1.093}
{"bond": "C6-H21", "length_angstrom": 1.092}
{"bond": "C6-H22", "length_angstrom": 1.094}
{"bond": "C7-H23", "length_angstrom": 1.098}
{"bond": "C8-H24", "length_angstrom": 1.095}
{"bond": "C8-H25", "length_angstrom": 1.093}
{"bond": "C9-H26", "length_angstrom": 1.089}
{"bond": "C9-H27", "length_angstrom": 1.098}
{"bond": "O10-H28", "length_angstrom": 0.969}
{"bond": "N11-H29", "length_angstrom": 1.015}
{"bond": "C12-H30", "length_angstrom": 1.089}
{"bond": "C12-H31", "length_angstrom": 1.094}

{"angle": "C1-C2-C3", "value_degrees": 109.3}
{"angle": "C1-C2-C5", "value_degrees": 111.1}
{"angle": "C1-C2-C12", "value_degrees": 110.8}
{"angle": "C3-C2-C5", "value_degrees": 107.8}
{"angle": "C3-C2-C12", "value_degrees": 109.1}
{"angle": "C5-C2-C12", "value_degrees": 108.7}
{"angle": "C2-C3-O4", "value_degrees": 109.2}
{"angle": "C2-C5-C6", "value_degrees": 112.5}
{"angle": "C5-C6-C7", "value_degrees": 110.9}
{"angle": "C6-C7-C8", "value_degrees": 112.4}
{"angle": "C6-C7-N11", "value_degrees": 112.1}
{"angle": "C8-C7-N11", "value_degrees": 109.9}
{"angle": "C7-C8-C9", "value_degrees": 113.5}
{"angle": "C8-C9-O10", "value_degrees": 113.1}

**C[C@]1(CO)CC[C@@H](CCO)NC1**

{"bond": "C1-C2", "length_angstrom": 1.525}
{"bond": "C2-C3", "length_angstrom": 1.531}
{"bond": "C3-O4", "length_angstrom": 1.419}
{"bond": "C2-C5", "length_angstrom": 1.533}
{"bond": "C5-C6", "length_angstrom": 1.527}
{"bond": "C6-C7", "length_angstrom": 1.526}
{"bond": "C7-C8", "length_angstrom": 1.522}
{"bond": "C8-C9", "length_angstrom": 1.521}
{"bond": "C9-O10", "length_angstrom": 1.413}
{"bond": "C7-N11", "length_angstrom": 1.469}
{"bond": "N11-C12", "length_angstrom": 1.460}
{"bond": "C12-C2", "length_angstrom": 1.534}
{"bond": "C1-H13", "length_angstrom": 1.090}
{"bond": "C1-H14", "length_angstrom": 1.092}
{"bond": "C1-H15", "length_angstrom": 1.092}
{"bond": "C3-H16", "length_angstrom": 1.089}
{"bond": "C3-H17", "length_angstrom": 1.096}
{"bond": "O4-H18", "length_angstrom": 0.958}
{"bond": "C5-H19", "length_angstrom": 1.095}
{"bond": "C5-H20", "length_angstrom": 1.093}
{"bond": "C6-H21", "length_angstrom": 1.094}
{"bond": "C6-H22", "length_angstrom": 1.092}
{"bond": "C7-H23", "length_angstrom": 1.098}
{"bond": "C8-H24", "length_angstrom": 1.093}
{"bond": "C8-H25", "length_angstrom": 1.095}
{"bond": "C9-H26", "length_angstrom": 1.089}
{"bond": "C9-H27", "length_angstrom": 1.098}
{"bond": "O10-H28", "length_angstrom": 0.969}
{"bond": "N11-H29", "length_angstrom": 1.015}
{"bond": "C12-H30", "length_angstrom": 1.090}
{"bond": "C12-H31", "length_angstrom": 1.094}

{"angle": "C1-C2-C3", "value_degrees": 109.4}
{"angle": "C1-C2-C5", "value_degrees": 109.6}
{"angle": "C1-C2-C12", "value_degrees": 109.1}
{"angle": "C3-C2-C5", "value_degrees": 109.2}
{"angle": "C3-C2-C12", "value_degrees": 110.7}
{"angle": "C5-C2-C12", "value_degrees": 109.0}
{"angle": "C2-C3-O4", "value_degrees": 113.8}
{"angle": "C2-C5-C6", "value_degrees": 113.1}
{"angle": "C5-C6-C7", "value_degrees": 110.9}
{"angle": "C6-C7-C8", "value_degrees": 112.4}
{"angle": "C6-C7-N11", "value_degrees": 112.1}
{"angle": "C8-C7-N11", "value_degrees": 110.0}
{"angle": "C7-C8-C9", "value_degrees": 113.5}
{"angle": "C8-C9-O10", "value_degrees": 113.1}

**O=C(CO)[C@H](O)Br**

{"bond": "O1=C2", "length_angstrom": 1.210}
{"bond": "C2-C3", "length_angstrom": 1.513}
{"bond": "C3-O4", "length_angstrom": 1.406}
{"bond": "C2-C5", "length_angstrom": 1.519}
{"bond": "C5-O6", "length_angstrom": 1.349}
{"bond": "C5-Br7", "length_angstrom": 2.020}
{"bond": "C3-H8", "length_angstrom": 1.092}
{"bond": "C3-H9", "length_angstrom": 1.089}
{"bond": "O4-H10", "length_angstrom": 0.961}
{"bond": "C5-H11", "length_angstrom": 1.082}
{"bond": "O6-H12", "length_angstrom": 0.971}

{"angle": "O1-C2-C3", "value_degrees": 122.3}
{"angle": "O1-C2-C5", "value_degrees": 118.1}
{"angle": "C3-C2-C5", "value_degrees": 119.6}
{"angle": "C2-C3-O4", "value_degrees": 114.1}
{"angle": "C2-C5-O6", "value_degrees": 112.0}
{"angle": "C2-C5-Br7", "value_degrees": 101.4}
{"angle": "O6-C5-Br7", "value_degrees": 112.4}

**C#Cc1ccc2c(Cl)c[nH]c2c1**

{"bond": "C1#C2", "length_angstrom": 1.207}
{"bond": "C2-C3", "length_angstrom": 1.431}
{"bond": "C3:C4", "length_angstrom": 1.416}
{"bond": "C4:C5", "length_angstrom": 1.379}
{"bond": "C5:C6", "length_angstrom": 1.400}
{"bond": "C6:C7", "length_angstrom": 1.427}
{"bond": "C7-Cl8", "length_angstrom": 1.712}
{"bond": "C7:C9", "length_angstrom": 1.365}
{"bond": "C9:N10", "length_angstrom": 1.377}
{"bond": "N10:C11", "length_angstrom": 1.373}
{"bond": "C11:C12", "length_angstrom": 1.392}
{"bond": "C12:C3", "length_angstrom": 1.390}
{"bond": "C11:C6", "length_angstrom": 1.411}
{"bond": "C1-H13", "length_angstrom": 1.061}
{"bond": "C4-H14", "length_angstrom": 1.080}
{"bond": "C5-H15", "length_angstrom": 1.081}
{"bond": "C9-H16", "length_angstrom": 1.075}
{"bond": "N10-H17", "length_angstrom": 1.002}
{"bond": "C12-H18", "length_angstrom": 1.081}

{"angle": "C1-C2-C3", "value_degrees": 179.8}
{"angle": "C2-C3-C4", "value_degrees": 119.5}
{"angle": "C2-C3-C12", "value_degrees": 119.7}
{"angle": "C4-C3-C12", "value_degrees": 120.8}
{"angle": "C3-C4-C5", "value_degrees": 121.3}
{"angle": "C4-C5-C6", "value_degrees": 118.6}
{"angle": "C5-C6-C7", "value_degrees": 134.2}
{"angle": "C5-C6-C11", "value_degrees": 119.7}
{"angle": "C7-C6-C11", "value_degrees": 106.1}
{"angle": "C6-C7-Cl8", "value_degrees": 125.6}
{"angle": "C6-C7-C9", "value_degrees": 108.2}
{"angle": "Cl8-C7-C9", "value_degrees": 126.2}
{"angle": "C7-C9-N10", "value_degrees": 108.5}
{"angle": "C9-N10-C11", "value_degrees": 109.4}